# Conformers of CC(=O)CCOC(=S)COc1ccccc1, computed (gas phase, atoms numbered as in the SMILES, hydrogens last, from a machine-learned potential, ±0.4 kJ/mol)

conformer: shape | relative energy (kJ/mol)
1: C1-C2-C4-C5 -140°; C2-C4-C5-O6 68°; C4-C5-O6-C7 -166°; C5-O6-C7-S8 -4°; O6-C7-C9-O10 0° | 0.00
2: C1-C2-C4-C5 155°; C2-C4-C5-O6 -70°; C4-C5-O6-C7 -88°; C5-O6-C7-S8 -6°; O6-C7-C9-O10 -34° | 1.10
3: C1-C2-C4-C5 179°; C2-C4-C5-O6 -173°; C4-C5-O6-C7 -82°; C5-O6-C7-S8 -8°; O6-C7-C9-O10 -28° | 6.50
4: C1-C2-C4-C5 -62°; C2-C4-C5-O6 79°; C4-C5-O6-C7 180°; C5-O6-C7-S8 0°; O6-C7-C9-O10 -24° | 8.44
5: C1-C2-C4-C5 -178°; C2-C4-C5-O6 -175°; C4-C5-O6-C7 -82°; C5-O6-C7-S8 -3°; O6-C7-C9-O10 -50° | 16.71